Electron affinities of radicals (calculated, isolated molecules, 298.15 K, ±2 kJ/mol)

{"radical": "[NH]C(CCO)CC1CC1", "anion": "[NH-]C(CCO)CC1CC1", "electron_affinity_kj_per_mol": 149.4}
{"radical": "NC(CC[O])CC1CC1", "anion": "NC(CC[O-])CC1CC1", "electron_affinity_kj_per_mol": 209.2}
{"radical": "NC([CH]C(=O)O)CCl", "anion": "NC([CH-]C(=O)O)CCl", "electron_affinity_kj_per_mol": 215.7}
{"radical": "NC(CCl)CC([O])=O", "anion": "NC(CCl)CC(=O)[O-]", "electron_affinity_kj_per_mol": 367.0}